## Conformers, computed (gas phase, atoms numbered as in the SMILES, hydrogens last, machine-learned potential, ±0.4 kJ/mol)

### COc1cnc2cc[nH]c2c1[C@H](C)C(=O)O

conformer: shape | relative energy (kJ/mol)
1: C1-O2-C3-C4 1°; C10-C11-C12-C13 69°; C11-C12-C14-O15 85°; C12-C14-O16-H28 177°; hydrogen bond N9-H···O15 2.05 Å | 0.0
2: C1-O2-C3-C4 84°; C10-C11-C12-C13 67°; C11-C12-C14-O15 87°; C12-C14-O16-H28 177°; hydrogen bond N9-H···O15 2.10 Å | 4.5
3: C1-O2-C3-C4 5°; C10-C11-C12-C13 67°; C11-C12-C14-O15 -90°; C12-C14-O16-H28 -180° | 13.4
4: C1-O2-C3-C4 -2°; C10-C11-C12-C13 67°; C11-C12-C14-O15 96°; C12-C14-O16-H28 0°; hydrogen bond N9-H···O15 2.14 Å | 14.3

### COc1cnc2ccccc2c1N(C)C

1: C1-O2-C3-C4 3°; C11-C12-N13-C14 -116° | 0.0
2: C1-O2-C3-C4 -2°; C11-C12-N13-C14 124° | 0.1
3: C1-O2-C3-C4 140°; C11-C12-N13-C14 -59° | 16.2
4: C1-O2-C3-C4 -1°; C11-C12-N13-C14 -70° | 16.4

### COc1cnc2ccnc(NO)c2n1

1: C1-O2-C3-C4 179°; N9-C10-N11-O12 18°; C10-N11-O12-H22 -13°; hydrogen bond O12-H···N9 1.94 Å | 0.0
2: C1-O2-C3-C4 179°; N9-C10-N11-O12 -133°; C10-N11-O12-H22 -79°; hydrogen bond O12-H···N14 2.13 Å | 9.2
3: C1-O2-C3-C4 -2°; N9-C10-N11-O12 -17°; C10-N11-O12-H22 11°; hydrogen bond O12-H···N9 1.94 Å | 22.6
4: C1-O2-C3-C4 0°; N9-C10-N11-O12 -134°; C10-N11-O12-H22 -79°; hydrogen bond O12-H···N14 2.13 Å | 31.2

### COc1cnc2cnnnc2n1

1: C1-O2-C3-C4 180° | 0.0
2: C1-O2-C3-C4 0° | 30.2

17
COc1cnc2cnnnc2n1 conformer 1, 0.0 kJ/mol
C -1.25 1.86 -2.25
O 0.04 1.24 -2.09
C 0.20 0.51 -0.99
C 1.50 -0.10 -0.86
N 1.82 -0.84 0.15
C 0.82 -0.99 1.09
C 1.00 -1.75 2.24
N 0.05 -1.90 3.14
N -1.14 -1.29 2.94
N -1.39 -0.57 1.90
C -0.43 -0.40 0.95
N -0.75 0.38 -0.12
H -1.19 2.40 -3.19
H -1.45 2.53 -1.42
H -2.02 1.10 -2.29
H 2.24 0.07 -1.64
H 1.95 -2.25 2.43

17
COc1cnc2cnnnc2n1 conformer 2, 30.2 kJ/mol
C -1.88 -0.22 2.66
O -0.75 0.52 2.21
C -0.28 0.28 0.99
C -0.87 -0.70 0.11
N -0.40 -0.93 -1.09
C 0.68 -0.18 -1.45
C 1.30 -0.31 -2.70
N 2.34 0.41 -3.04
N 2.83 1.33 -2.15
N 2.32 1.51 -0.98
C 1.24 0.77 -0.59
N 0.75 1.00 0.65
H -2.08 0.14 3.66
H -1.67 -1.29 2.70
H -2.75 -0.04 2.03
H -1.72 -1.28 0.42
H 0.93 -1.03 -3.42

### COc1cnc2ncnnc2c1C

1: C1-O2-C3-C4 2° | 0.0
2: C1-O2-C3-C4 78° | 7.7

### COc1cnc2scnc2c1N(C)c1ccccc1

1: C1-O2-C3-C4 132°; C10-C11-N12-C13 -52°; C11-N12-C14-C15 -8° | 0.0
2: C1-O2-C3-C4 -3°; C10-C11-N12-C13 -116°; C11-N12-C14-C15 -150° | 1.8
3: C1-O2-C3-C4 5°; C10-C11-N12-C13 28°; C11-N12-C14-C15 -151° | 2.0
4: C1-O2-C3-C4 -111°; C10-C11-N12-C13 -117°; C11-N12-C14-C15 -152° | 2.1